Heats of reaction (calculated, isolated molecules, 298.15 K, machine-learned potential, ±3 kJ/mol):

reaction,type,ΔH (kJ/mol),ΔG (kJ/mol)
CC(C)(C)c1cnco1 + ClCl (chlorine) = CC(C)(C)c1cnc(Cl)o1 + Cl (hydrogen chloride),chlorination of the aromatic ring,-110,-107
CC(C)(C)c1cnco1 + O[N+](=O)[O-] (nitric acid) = CC(C)(C)c1cnc([N+](=O)[O-])o1 + O (water),nitration of the aromatic ring with nitric acid,-86,-81
CC(C)c1cnco1 + ClCl (chlorine) = CC(CCl)c1cnco1 + Cl (hydrogen chloride),chlorination of a saturated carbon,-117,-115
CC(C)c1cnco1 + O[N+](=O)[O-] (nitric acid) = CC(C)c1cnc([N+](=O)[O-])o1 + O (water),nitration of the aromatic ring with nitric acid,-86,-80
COC(=O)c1cnco1 + ClCl (chlorine) = COC(=O)c1cnc(Cl)o1 + Cl (hydrogen chloride),chlorination of the aromatic ring,-107,-105
COC(=O)c1cnco1 + ClCl (chlorine) = COC(=O)c1ocnc1Cl + Cl (hydrogen chloride),chlorination of the aromatic ring,-105,-103
CS(=O)(=O)c1cnco1 + O[N+](=O)[O-] (nitric acid) = CS(=O)(=O)c1cnc([N+](=O)[O-])o1 + O (water),nitration of the aromatic ring with nitric acid,-70,-64
CS(=O)(=O)c1cnco1 + ClCl (chlorine) = CS(=O)(=O)c1ocnc1Cl + Cl (hydrogen chloride),chlorination of the aromatic ring,-101,-97
CS(=O)c1cnco1 + O[N+](=O)[O-] (nitric acid) = CS(=O)c1ocnc1[N+](=O)[O-] + O (water),nitration of the aromatic ring with nitric acid,-95,-88
CS(=O)c1cnco1 + ClCl (chlorine) = O=S(CCl)c1cnco1 + Cl (hydrogen chloride),chlorination of a saturated carbon,-104,-102
Cc1cnco1 + ClCl (chlorine) = ClCc1cnco1 + Cl (hydrogen chloride),chlorination of a saturated carbon,-104,-102
Cc1cnco1 + O[N+](=O)[O-] (nitric acid) = Cc1ocnc1[N+](=O)[O-] + O (water),nitration of the aromatic ring with nitric acid,-107,-104
ClCc1cnco1 + C (methane) = CCl (chloromethane) + Cc1cnco1,exchange of groups with methane,3,-2
ClCc1cnco1 + O (water) = OCc1cnco1 + Cl (hydrogen chloride),exchange of chlorine for hydroxyl,22,24
Clc1cnco1 + O[N+](=O)[O-] (nitric acid) = O=[N+]([O-])c1ncc(Cl)o1 + O (water),nitration of the aromatic ring with nitric acid,-76,-71
Clc1cnco1 + ClCl (chlorine) = Clc1cnc(Cl)o1 + Cl (hydrogen chloride),chlorination of the aromatic ring,-106,-104